**Conformers (calculated, isolated molecules, atoms numbered as in the SMILES, hydrogens last, from a machine-learned potential, ±0.1 kcal/mol)**

[SiH3][C@@H]1C[C@H]1c1ccc(Cl)cc1:

conformer: shape | relative energy (kcal/mol)
- 1: C3-C4-C5-C6 -149° | 0.00
- 2: C3-C4-C5-C6 127° | 0.94

c1cc([C@@H]2C[C@H]2C2CCC2)ccn1:

- 1: C2-C3-C4-C5 33°; C5-C6-C7-C8 -94° | 0.00
- 2: C2-C3-C4-C5 31°; C5-C6-C7-C8 -69° | 0.41
- 3: C2-C3-C4-C5 33°; C5-C6-C7-C8 -79° | 1.27
- 4: C2-C3-C4-C5 128°; C5-C6-C7-C8 161° | 1.57
- 5: C2-C3-C4-C5 147°; C5-C6-C7-C8 33° | 1.83

c1ccc([C@@H]2C[C@@H]2C2CC2)cc1:

- 1: C3-C4-C5-C6 -38°; C6-C7-C8-C9 -178° | 0.00
- 2: C3-C4-C5-C6 -30°; C6-C7-C8-C9 112° | 0.02
- 3: C3-C4-C5-C6 142°; C6-C7-C8-C9 -11° | 0.06
- 4: C3-C4-C5-C6 158°; C6-C7-C8-C9 -134° | 2.03